## Computed reaction energies (isolated molecules, 298.15 K, from a machine-learned potential, ±0.6 kcal/mol)

reaction: type; heat of reaction (kcal/mol); ΔG (kcal/mol)
CCC(O)Cc1ccco1 -> CCC(=O)Cc1ccco1 + hydrogen ([H][H]): reverse of the hydrogenation of the C=O bond; 15.1; 5.8
CCC(O)(C#N)Cc1ccco1 -> CCC(=O)Cc1ccco1 + hydrogen cyanide (C#N): reverse of the addition of hydrogen cyanide to the carbonyl group; 12.3; 0.2
ethane (CC) + CCC(=O)CC -> CCCC(=O)CC + methane (C): reverse of the exchange of groups with methane; -2.6; -1.9
CCCC(O)(O)CC -> CCCC(=O)CC + water (O): reverse of the hydration of the carbonyl group; 4.5; -7.6
CCCC(O)(CC#N)OC -> CCCC(=O)CC#N + methanol (CO): reverse of the addition of methanol to the carbonyl group; 10.9; -2.6
CCCC(O)CC#N -> CCCC(=O)CC#N + hydrogen ([H][H]): reverse of the hydrogenation of the C=O bond; 16.8; 8.0
CCCC(=O)CC(=O)O + methanol (CO) -> CCCC(=O)CC(=O)OC + water (O): reverse of the hydrolysis of the C(=O)-O bond; -4.7; -3.9
CCCC(CC(=O)OC)=NO + water (O) -> CCCC(=O)CC(=O)OC + hydroxylamine (NO): reverse of the oxime formation; 11.5; 9.5
CCCC(O)(O)CC(N)=O -> CCCC(=O)CC(N)=O + water (O): reverse of the hydration of the carbonyl group; 7.5; -4.2
CCCC(CC(N)=O)=NC + water (O) -> CCCC(=O)CC(N)=O + methylamine (CN): reverse of the imine formation with methylamine; 0.2; -0.7
CCCC(CC1CC1)=NO + water (O) -> CCCC(=O)CC1CC1 + hydroxylamine (NO): reverse of the oxime formation; 10.2; 8.5
CCCC(=O)C(Cl)C1CC1 + hydrogen chloride (Cl) -> CCCC(=O)CC1CC1 + chlorine (ClCl): reverse of the chlorination of a saturated carbon; 29.0; 28.3
CCCC(=O)CC(O)C#N -> CCCC(=O)CC=O + hydrogen cyanide (C#N): reverse of the addition of hydrogen cyanide to the carbonyl group; 16.5; 4.2
CCCC(=O)CC(=O)O + water (O) -> CCCC(=O)CC=O + hydrogen peroxide (OO): reverse of the oxidation of the C(=O)-H group with hydrogen peroxide; 88.8; 86.5
CCCC(=O)CC(N)Cl + hydrogen chloride (Cl) -> CCCC(=O)CCN + chlorine (ClCl): reverse of the chlorination of a saturated carbon; 35.2; 34.4
CCCC(O)(CCN)OC -> CCCC(=O)CCN + methanol (CO): reverse of the addition of methanol to the carbonyl group; 7.6; -6.0
CCCC(CN=[N+]=[N-])=NC + water (O) -> CCCC(=O)CN=[N+]=[N-] + methylamine (CN): reverse of the imine formation with methylamine; 0.6; -0.3
CCCC(O)(O)CN=[N+]=[N-] -> CCCC(=O)CN=[N+]=[N-] + water (O): reverse of the hydration of the carbonyl group; 8.0; -3.7
CCCC(O)(O)COC -> CCCC(=O)COC + water (O): reverse of the hydration of the carbonyl group; 6.8; -5.3
CCCC(COC)=NC + water (O) -> CCCC(=O)COC + methylamine (CN): reverse of the imine formation with methylamine; -0.1; -1.9
acetic acid (CC(=O)O) + CCCC(=O)CO -> CCCC(=O)COC(C)=O + water (O): reverse of the hydrolysis of the C(=O)-O bond; -0.9; 0.7
CCCC(O)(O)COC(C)=O -> CCCC(=O)COC(C)=O + water (O): reverse of the hydration of the carbonyl group; 6.8; -4.8
CC(Cl)CC(=O)COP(=O)(O)O + hydrogen chloride (Cl) -> CCCC(=O)COP(=O)(O)O + chlorine (ClCl): reverse of the chlorination of a saturated carbon; 29.3; 28.6
CCCC(O)(COP(=O)(O)O)OC -> CCCC(=O)COP(=O)(O)O + methanol (CO): reverse of the addition of methanol to the carbonyl group; 7.6; -5.9